**Geometry of COC(=O)c1cc(N(C)C2(Cl)CCCC2)c2cnccc2c1, C17H19ClN2O2, computed (isolated molecules, Å, at the energy minimum)**

41
COC(=O)c1cc(N(C)C2(Cl)CCCC2)c2cnccc2c1
H -0.4163 2.2289 1.2047
C 2.1836 1.8524 2.0162
H 1.1783 -1.9529 2.0747
C -0.6293 -2.3068 -2.9562
O 0.6824 -2.3242 -3.2252
H 3.2836 3.4655 1.0795
C -2.2432 -1.5582 -1.2706
H 3.1426 1.3783 2.2060
C 1.1765 3.5446 0.5336
H 0.5267 -2.3935 -5.2936
C -4.1524 -0.2612 1.6386
C 0.1077 -1.1772 -0.8109
C -2.5781 -0.9655 -0.0333
C 1.3891 1.1673 0.9110
H -0.0343 2.0198 -0.5067
H 2.2557 3.9907 2.4005
H 1.5896 3.7798 -0.4442
H -3.0150 -1.9327 -1.9287
H 2.0970 -2.8332 -4.5635
H -1.1551 0.4227 2.7292
C 2.3176 3.3101 1.5539
C -1.9301 0.0731 2.0594
C -3.9120 -0.8317 0.4183
C 1.7536 -1.0970 1.7302
H 2.3304 -0.7087 2.5659
H 1.5757 1.7839 2.9219
C -0.1937 -0.5821 0.3892
H -5.1626 -0.1447 2.0059
H -4.7286 -1.1807 -0.1982
Cl 2.6179 0.9952 -0.5344
C -0.9264 -1.6669 -1.6436
O -1.4686 -2.7570 -3.6964
N 0.8253 -0.0760 1.2599
C 0.3930 2.2293 0.4709
H 1.1334 -1.2581 -1.1339
C -1.5497 -0.4833 0.8096
N -3.1724 0.1861 2.4701
H 0.7150 -3.9640 -4.4970
H 0.5289 4.3691 0.8238
C 1.0203 -2.9213 -4.4822
H 2.4438 -1.4198 0.9456

Rotational constants (GHz): 0.308, 0.225, 0.148